**Reaction thermochemistry (calculated, gas phase, 298.15 K, ±2 to 5 kJ/mol)**

| reaction | type | reaction enthalpy (kJ/mol) | Gibbs energy of reaction (kJ/mol) | log10 K |
| --- | --- | --- | --- | --- |
| Nc1ccc(C(O)C(=O)CO)cc1 + NO ⇌ Nc1ccc(C(O)C(CO)=NO)cc1 + O | oxime formation | -31.3 | -23.8 | 4.2 |
| CS(=O)(=O)C(CCl)C(=O)NCF + O ⇌ CS(=O)(=O)C(CO)C(=O)NCF + Cl | exchange of chlorine for hydroxyl | -3.5 | 4.0 | -0.7 |
| NCc1ccc(C(F)(F)F)cn1 + O[N+](=O)[O-] ⇌ NCc1ncc(C(F)(F)F)cc1[N+](=O)[O-] + O | nitration of the aromatic ring with nitric acid | -102.1 | -93.8 | 16.4 |
| CC(c1ccco1)C12CCCCCC1(S(N)(=O)=O)CCC2 + ClCl ⇌ CC(c1ccco1)C12CCCC(Cl)CC1(S(N)(=O)=O)CCC2 + Cl | chlorination of a saturated carbon | -135.9 | -132.8 | 23.3 |
| C=CCC(N)C(C)=O + O ⇌ C=CCC(N)C(C)(O)O | hydration of the carbonyl group | -34.3 | 20.4 | -3.6 |
| N#CC1CCN(O)C1 + C ⇌ C#N + CC1CCN(O)C1 | exchange of groups with methane | 41.5 | 39.2 | -6.9 |
| COc1csc(F)n1 + O[N+](=O)[O-] ⇌ COc1nc(F)sc1[N+](=O)[O-] + O | nitration of the aromatic ring with nitric acid | -100.0 | -93.5 | 16.4 |
| COc1nc(N(C)C)co1 + ClCl ⇌ COc1nc(N(C)C)c(Cl)o1 + Cl | chlorination of the aromatic ring | -96.8 | -95.3 | 16.7 |
| CC(=O)c1cc(C(N)=O)[nH]n1 + CO ⇌ COC(C)(O)c1cc(C(N)=O)[nH]n1 | addition of methanol to the carbonyl group | -27.7 | 29.1 | -5.1 |
| CC(CN)N(C)C + C ⇌ CC(C)N(C)C + CN | exchange of groups with methane | 24.0 | 14.9 | -2.6 |
| C=CCOC(=O)C(O)CC + ClCl ⇌ C=CCOC(=O)C(O)C(C)Cl + Cl | chlorination of a saturated carbon | -127.2 | -123.3 | 21.6 |
| CN(C)C1CCCCC1F + ClCl ⇌ CN(C)C1CC(Cl)CCC1F + Cl | chlorination of a saturated carbon | -131.6 | -129.7 | 22.7 |